Calculated bond dissociation enthalpies (gas phase, 298.15 K, from a machine-learned potential, ±1.9 kJ/mol):

N#CC1CCCC1Br

bond	radicals formed	bond dissociation enthalpy (kJ/mol)
C-Br	N#CC1[CH]CCC1 + bromine atom ([Br])	287
C-H	N#C[C]1CCCC1Br + hydrogen atom ([H])	365
C-H	N#CC1CC[CH]C1Br + hydrogen atom ([H])	394
C-H	N#CC1CCC[C]1Br + hydrogen atom ([H])	406
C-H	N#CC1C[CH]CC1Br + hydrogen atom ([H])	407
C-H	N#CC1[CH]CCC1Br + hydrogen atom ([H])	411
C-C	[C]#N + BrC1[CH]CCC1	473

N#CC1CCCC1C=O

bond	radicals formed	bond dissociation enthalpy (kJ/mol)
C-C	N#CC1[CH]CCC1 + formyl radical ([CH]=O)	339
C-H	N#C[C]1CCCC1C=O + hydrogen atom ([H])	371
C-H	N#CC1CCC[C]1C=O + hydrogen atom ([H])	372
C-H	N#CC1CCCC1[C]=O + hydrogen atom ([H])	377
C-H	N#CC1CC[CH]C1C=O + hydrogen atom ([H])	404
C-H	N#CC1C[CH]CC1C=O + hydrogen atom ([H])	406
C-H	N#CC1[CH]CCC1C=O + hydrogen atom ([H])	416
C-C	[C]#N + O=CC1[CH]CCC1	491

N#CC1CCCC1Cl

bond	radicals formed	bond dissociation enthalpy (kJ/mol)
C-Cl	N#CC1[CH]CCC1 + chlorine atom ([Cl])	346
C-H	N#C[C]1CCCC1Cl + hydrogen atom ([H])	371
C-H	N#CC1CC[CH]C1Cl + hydrogen atom ([H])	402
C-H	N#CC1CCC[C]1Cl + hydrogen atom ([H])	402
C-H	N#CC1C[CH]CC1Cl + hydrogen atom ([H])	407
C-H	N#CC1[CH]CCC1Cl + hydrogen atom ([H])	411
C-C	[C]#N + ClC1[CH]CCC1	482